**Calculated conformers (isolated molecules, atoms numbered as in the SMILES, hydrogens last, ±0.004 eV)**

**COc1ccc([C@@H]2C(=O)OC[C@@H]2C(=O)O)cc1**

conformer	shape	energy above the lowest (eV)
1	C1-O2-C3-C4 1°; C5-C6-C7-C8 31°; C11-C12-C13-O14 -7°; C12-C13-O15-H27 178°	0.000
2	C1-O2-C3-C4 0°; C5-C6-C7-C8 -150°; C11-C12-C13-O14 -7°; C12-C13-O15-H27 178°	0.009
3	C1-O2-C3-C4 -1°; C5-C6-C7-C8 33°; C11-C12-C13-O14 -32°; C12-C13-O15-H27 176°	0.036
4	C1-O2-C3-C4 180°; C5-C6-C7-C8 37°; C11-C12-C13-O14 -30°; C12-C13-O15-H27 176°	0.043
5	C1-O2-C3-C4 -1°; C5-C6-C7-C8 -158°; C11-C12-C13-O14 132°; C12-C13-O15-H27 -177°	0.067

**COc1ccc([C@@H]2C(=O)OC[C@H]2C(=O)O)cc1**

conformer	shape	energy above the lowest (eV)
1	C1-O2-C3-C4 0°; C5-C6-C7-C8 -145°; C11-C12-C13-O14 94°; C12-C13-O15-H27 178°	0.000
2	C1-O2-C3-C4 -2°; C5-C6-C7-C8 34°; C11-C12-C13-O14 95°; C12-C13-O15-H27 178°	0.001
3	C1-O2-C3-C4 -180°; C5-C6-C7-C8 123°; C11-C12-C13-O14 61°; C12-C13-O15-H27 -180°	0.037
4	C1-O2-C3-C4 -179°; C5-C6-C7-C8 42°; C11-C12-C13-O14 -108°; C12-C13-O15-H27 -179°	0.054
5	C1-O2-C3-C4 180°; C5-C6-C7-C8 -161°; C11-C12-C13-O14 118°; C12-C13-O15-H27 -180°	0.060

**CS(=O)(=O)/C=C\Br**

conformer	shape	energy above the lowest (eV)
1	C1-S2-C5-C6 69°	0.000
2	C1-S2-C5-C6 -180°	0.095

**CC(=O)Nc1coc(C2CC2)n1**

conformer	shape	energy above the lowest (eV)
1	C1-C2-N4-C5 179°; C2-N4-C5-C6 0°; O7-C8-C9-C10 147°	0.000
2	C1-C2-N4-C5 179°; C2-N4-C5-C6 0°; O7-C8-C9-C10 -34°	0.004
3	C1-C2-N4-C5 0°; C2-N4-C5-C6 0°; O7-C8-C9-C10 145°	0.168
4	C1-C2-N4-C5 0°; C2-N4-C5-C6 179°; O7-C8-C9-C10 -37°	0.255

**NC(=O)/C=C/C(=O)Cc1ccc(F)cc1**

conformer	shape	energy above the lowest (eV)
1	H16-N1-C2-O3 178°; N1-C2-C4-C5 178°; C4-C5-C6-O7 1°; C5-C6-C8-C9 -66°; C6-C8-C9-C10 -66°	0.000
2	H16-N1-C2-O3 -180°; N1-C2-C4-C5 -179°; C4-C5-C6-O7 0°; C5-C6-C8-C9 68°; C6-C8-C9-C10 -109°	0.000
3	H16-N1-C2-O3 1°; N1-C2-C4-C5 -178°; C4-C5-C6-O7 3°; C5-C6-C8-C9 176°; C6-C8-C9-C10 75°	0.036
4	H16-N1-C2-O3 169°; N1-C2-C4-C5 175°; C4-C5-C6-O7 173°; C5-C6-C8-C9 74°; C6-C8-C9-C10 -134°	0.043
5	H16-N1-C2-O3 -163°; N1-C2-C4-C5 26°; C4-C5-C6-O7 176°; C5-C6-C8-C9 78°; C6-C8-C9-C10 53°	0.058

**C=C(C)CC#CCN**

conformer	shape	energy above the lowest (eV)
1	C1-C2-C4-C5 0°; C6-C7-N8-H18 -59°	0.000
2	C1-C2-C4-C5 -2°; C6-C7-N8-H18 -57°	0.002
3	C1-C2-C4-C5 120°; C6-C7-N8-H18 58°	0.013
4	C1-C2-C4-C5 120°; C6-C7-N8-H18 -57°	0.014
5	C1-C2-C4-C5 -121°; C6-C7-N8-H18 58°	0.015